Calculated bond lengths and angles (isolated molecules, atoms numbered as in the SMILES, hydrogens last):

C#CC#Cc1cc2nsnc2cc1C(N)=O

bond: length (Å)
- C1#C2: 1.209
- C2-C3: 1.369
- C3#C4: 1.214
- C4-C5: 1.428
- C5:C6: 1.379
- C6:C7: 1.411
- C7:N8: 1.346
- N8:S9: 1.608
- S9:N10: 1.607
- N10:C11: 1.346
- C11:C12: 1.413
- C12:C13: 1.370
- C13-C14: 1.513
- C14-N15: 1.352
- C14=O16: 1.218
- C13:C5: 1.448
- C11:C7: 1.426

angle: value (degrees)
- C1-C2-C3: 179.8
- C2-C3-C4: 178.7
- C3-C4-C5: 176.9
- C4-C5-C6: 116.1
- C4-C5-C13: 122.8
- C6-C5-C13: 121.0
- C5-C6-C7: 119.0
- C6-C7-N8: 126.4
- C6-C7-C11: 120.0
- N8-C7-C11: 113.5
- C7-N8-S9: 105.6
- N8-S9-N10: 101.9
- S9-N10-C11: 105.8
- N10-C11-C12: 126.4

C#CC#Cc1n[nH]c(C(N)=O)n1

bond: length (Å)
- C1#C2: 1.209
- C2-C3: 1.369
- C3#C4: 1.211
- C4-C5: 1.419
- C5:N6: 1.333
- N6:N7: 1.340
- N7:C8: 1.339
- C8-C9: 1.484
- C9-N10: 1.344
- C9=O11: 1.217
- C8:N12: 1.318
- N12:C5: 1.365

angle: value (degrees)
- C1-C2-C3: 179.8
- C2-C3-C4: 179.9
- C3-C4-C5: 178.8
- C4-C5-N6: 122.2
- C4-C5-N12: 123.2
- N6-C5-N12: 114.6
- C5-N6-N7: 102.1
- N6-N7-C8: 110.6
- N7-C8-C9: 121.6
- N7-C8-N12: 110.4
- C9-C8-N12: 128.0
- C8-C9-N10: 113.6
- C8-C9-O11: 120.3
- N10-C9-O11: 126.1

C#CC#Cc1nc(C(C)=O)oc1OC(F)(F)F

bond: length (Å)
- C1#C2: 1.209
- C2-C3: 1.368
- C3#C4: 1.211
- C4-C5: 1.411
- C5:N6: 1.395
- N6:C7: 1.290
- C7-C8: 1.486
- C8-C9: 1.499
- C8=O10: 1.209
- C7:O11: 1.362
- O11:C12: 1.337
- C12-O13: 1.344
- O13-C14: 1.369
- C14-F15: 1.313
- C14-F16: 1.322
- C14-F17: 1.322
- C12:C5: 1.368

angle: value (degrees)
- C1-C2-C3: 179.9
- C2-C3-C4: 179.5
- C3-C4-C5: 179.2
- C4-C5-N6: 122.4
- C4-C5-C12: 131.0
- N6-C5-C12: 106.6
- C5-N6-C7: 105.2
- N6-C7-C8: 127.7
- N6-C7-O11: 114.2
- C8-C7-O11: 118.2
- C7-C8-C9: 115.5
- C7-C8-O10: 119.9
- C9-C8-O10: 124.6
- C7-O11-C12: 104.0

C#C/C(=C(/CC)c1cc(B(O)O)ncc1C(N)=O)c1nnns1

bond: length (Å)
- C1#C2: 1.208
- C2-C3: 1.433
- C3=C4: 1.355
- C4-C5: 1.501
- C5-C6: 1.530
- C4-C7: 1.487
- C7:C8: 1.392
- C8:C9: 1.394
- C9-B10: 1.576
- B10-O11: 1.357
- B10-O12: 1.354
- C9:N13: 1.348
- N13:C14: 1.331
- C14:C15: 1.394
- C15-C16: 1.495
- C16-N17: 1.362
- C16=O18: 1.216
- C3-C19: 1.465
- C19:N20: 1.315
- N20:N21: 1.353
- N21:N22: 1.281
- N22:S23: 1.672
- C15:C7: 1.399
- S23:C19: 1.705

angle: value (degrees)
- C1-C2-C3: 177.7
- C2-C3-C4: 120.6
- C2-C3-C19: 114.9
- C4-C3-C19: 124.4
- C3-C4-C5: 125.9
- C3-C4-C7: 118.0
- C5-C4-C7: 116.0
- C4-C5-C6: 112.1
- C4-C7-C8: 120.1
- C4-C7-C15: 122.4
- C8-C7-C15: 117.5
- C7-C8-C9: 120.2
- C8-C9-B10: 123.5
- C8-C9-N13: 122.0

C#C/C(=C(\CC)c1cc(B(O)O)ncc1C(N)=O)c1nnns1

bond: length (Å)
- C1#C2: 1.207
- C2-C3: 1.428
- C3=C4: 1.352
- C4-C5: 1.501
- C5-C6: 1.529
- C4-C7: 1.486
- C7:C8: 1.395
- C8:C9: 1.391
- C9-B10: 1.574
- B10-O11: 1.359
- B10-O12: 1.353
- C9:N13: 1.350
- N13:C14: 1.329
- C14:C15: 1.395
- C15-C16: 1.499
- C16-N17: 1.355
- C16=O18: 1.217
- C3-C19: 1.470
- C19:N20: 1.316
- N20:N21: 1.353
- N21:N22: 1.277
- N22:S23: 1.679
- C15:C7: 1.395
- S23:C19: 1.696

angle: value (degrees)
- C1-C2-C3: 177.4
- C2-C3-C4: 122.9
- C2-C3-C19: 116.0
- C4-C3-C19: 121.0
- C3-C4-C5: 122.4
- C3-C4-C7: 121.7
- C5-C4-C7: 115.7
- C4-C5-C6: 112.2
- C4-C7-C8: 119.0
- C4-C7-C15: 123.2
- C8-C7-C15: 117.5
- C7-C8-C9: 120.2
- C8-C9-B10: 123.6
- C8-C9-N13: 121.9

C#C/C(=C(/CC[C@@H](Br)N1CCC1)c1nnco1)c1nnc(SC)s1

bond: length (Å)
- C1#C2: 1.207
- C2-C3: 1.430
- C3=C4: 1.359
- C4-C5: 1.504
- C5-C6: 1.539
- C6-C7: 1.514
- C7-Br8: 2.064
- C7-N9: 1.388
- N9-C10: 1.475
- C10-C11: 1.541
- C11-C12: 1.541
- C4-C13: 1.465
- C13:N14: 1.292
- N14:N15: 1.399
- N15:C16: 1.286
- C16:O17: 1.349
- C3-C18: 1.469
- C18:N19: 1.303
- N19:N20: 1.365
- N20:C21: 1.308
- C21-S22: 1.736
- S22-C23: 1.801
- C21:S24: 1.723
- C12-N9: 1.475
- O17:C13: 1.361
- S24:C18: 1.738

angle: value (degrees)
- C1-C2-C3: 175.5
- C2-C3-C4: 121.9
- C2-C3-C18: 114.2
- C4-C3-C18: 123.9
- C3-C4-C5: 126.0
- C3-C4-C13: 118.9
- C5-C4-C13: 115.1
- C4-C5-C6: 113.1
- C5-C6-C7: 112.7
- C6-C7-Br8: 105.4
- C6-C7-N9: 113.9
- Br8-C7-N9: 113.0
- C7-N9-C10: 122.7
- C7-N9-C12: 122.1